Computed conformers of C=CCNC(=O)NC#N (isolated molecules, atoms numbered as in the SMILES, hydrogens last, from a machine-learned potential, ±0.4 kJ/mol):

{"conformer": "1", "shape": "C1-C2-C3-N4 -121°; C2-C3-N4-C5 -118°; C3-N4-C5-O6 -2°; N4-C5-N7-C8 1°", "energy_above_the_lowest_kj_per_mol": 0.0}
{"conformer": "2", "shape": "C1-C2-C3-N4 121°; C2-C3-N4-C5 88°; C3-N4-C5-O6 6°; N4-C5-N7-C8 -1°", "energy_above_the_lowest_kj_per_mol": 0.1}
{"conformer": "3", "shape": "C1-C2-C3-N4 -4°; C2-C3-N4-C5 100°; C3-N4-C5-O6 6°; N4-C5-N7-C8 2°", "energy_above_the_lowest_kj_per_mol": 0.1}
{"conformer": "4", "shape": "C1-C2-C3-N4 -113°; C2-C3-N4-C5 83°; C3-N4-C5-O6 8°; N4-C5-N7-C8 1°", "energy_above_the_lowest_kj_per_mol": 2.5}
{"conformer": "5", "shape": "C1-C2-C3-N4 -120°; C2-C3-N4-C5 -161°; C3-N4-C5-O6 8°; N4-C5-N7-C8 -177°", "energy_above_the_lowest_kj_per_mol": 18.0}